Relaxed molecules, calculated positions (bohr). Atoms in no particular order

17
C4H7F4NO
C 0.252 0.800 0.370
C 2.398 2.539 -0.464
H -3.939 -1.994 -1.266
F 2.103 3.284 -2.884
H 0.817 1.629 4.073
O -2.085 2.070 0.019
H -0.421 -1.182 3.585
H 0.183 -0.883 -3.304
C 0.159 -1.510 -1.345
H 1.790 -2.713 -0.995
F 2.307 4.670 0.992
H 4.250 1.678 -0.237
N 0.829 0.100 2.927
H -1.989 3.684 0.847
F -2.175 -5.009 -2.668
F -2.276 -4.108 1.358
C -2.204 -3.059 -1.003

SMILES: N[C@](O)(CC(F)F)C(F)F


15
C3H6BNO4
B -2.804 0.179 -1.033
H 0.553 1.536 3.014
O -4.595 0.601 0.758
O -3.256 0.795 -3.481
H -0.290 -3.088 -0.263
C -0.189 -1.030 -0.261
N 3.360 0.608 0.252
H 4.887 1.728 0.429
O 1.947 -2.024 3.713
H 2.575 -1.305 5.253
H -1.777 0.560 -4.526
C 1.346 -0.090 2.029
O 2.338 0.253 -4.085
C 2.005 -0.046 -1.848
H -6.099 1.324 0.046

SMILES: O=C1N[C@H](O)[C@H]1B(O)O


24
C10H14
H 1.289 1.866 -1.140
C 2.487 0.602 -4.692
H -5.438 -1.849 3.328
H -5.212 1.483 3.022
C 3.822 2.881 -5.404
H -0.594 1.098 2.263
C -1.544 -0.701 2.583
C -4.232 -0.210 3.651
C 1.272 0.311 -2.473
H 5.077 1.663 -8.991
H 3.812 4.418 -4.049
H -1.145 -3.757 5.327
C -3.091 -0.253 6.335
C -0.826 -1.723 5.237
H 6.014 4.900 -8.067
C -0.054 -1.983 -1.793
H 1.059 -1.306 5.942
C -1.281 -2.428 0.389
H -0.035 -3.470 -3.204
H -2.535 1.633 6.940
H -4.183 -1.143 7.831
H 2.483 -0.941 -6.046
C 5.038 3.167 -7.607
H -2.188 -4.257 0.613

SMILES: C=C/C=C/C=C\C1CCC1


13
C5H6F2
H -0.622 -3.819 -6.620
F -1.100 2.826 -1.645
F -1.355 0.665 4.559
H 2.410 1.138 4.506
H 0.597 3.416 2.823
C -0.936 -1.293 -3.178
H 2.821 0.331 -0.066
C -1.118 0.294 -0.925
C 1.058 -0.149 0.887
H 1.119 -2.147 1.377
H -2.917 -0.038 0.023
C 0.801 1.416 3.257
C -0.760 -2.643 -4.999

SMILES: C#C[C@H](F)CCF


19
C6H10O2Si
O 4.887 -0.388 -2.095
H -1.157 -2.930 3.321
H -5.347 1.548 -3.903
C 1.440 -1.750 0.441
H 6.457 0.537 -2.032
H 1.961 -3.719 0.077
H -4.539 -0.984 -5.914
H 0.222 3.712 2.443
C -0.350 -0.957 -1.517
H -0.956 2.153 6.554
Si -1.111 1.683 3.807
C 0.314 -1.504 3.100
H -2.944 1.932 -6.179
H 1.785 -1.906 4.484
O 4.929 0.773 1.973
H -3.802 1.726 3.068
C -1.913 -0.248 -3.017
C -3.785 0.608 -4.851
C 3.907 -0.287 0.245

SMILES: CC#C[C@H](C[SiH3])C(=O)O


30
C10H17NSSi
C 1.266 -1.598 2.090
C -4.082 3.539 -0.386
H -4.104 5.484 4.145
H -1.156 -2.346 -3.615
H 0.316 2.010 3.585
H 3.216 -8.372 -0.440
H 1.167 -2.370 3.995
H 1.109 -7.635 2.034
S 1.074 2.629 -0.876
H -2.339 -4.840 -1.754
C -0.669 -4.146 -2.744
H -1.401 6.016 -2.165
H -4.131 2.158 1.143
H -5.579 4.914 -0.044
C -1.036 6.529 1.788
H 4.330 -6.815 2.286
C 2.742 -6.951 0.977
Si 2.066 -3.838 -0.545
C 0.791 0.887 1.937
C -2.427 6.620 3.887
H 4.602 -0.951 -3.248
C -1.519 4.871 -0.453
H 6.530 -2.487 -1.000
N -5.066 1.248 -4.655
C 4.936 -2.741 -2.284
H -1.909 7.867 5.418
C -4.623 2.238 -2.759
H 5.483 -4.133 -3.705
H 0.640 7.692 1.636
H -0.226 -5.484 -4.249

SMILES: C=C[C@H](CC#N)S/C=C\[Si](C)(C)C